**Calculated conformers of N#Cc1ccc(C(O)(O)CC(=O)O)cc1 (isolated molecules, atoms numbered as in the SMILES, hydrogens last, ±0.1 kcal/mol)**

conformer  shape                                                                                                                                                                ΔE (kcal/mol)
1          C5-C6-C7-O8 146°; C6-C7-O8-H18 -71°; C6-C7-O9-H19 -167°; C6-C7-C10-C11 177°; C7-C10-C11-O12 -38°; hydrogen bond O9-H···O12 1.91 Å                                    0.00
2          C5-C6-C7-O8 -151°; C6-C7-O8-H18 -179°; C6-C7-O9-H19 -179°; C6-C7-C10-C11 180°; C7-C10-C11-O12 -1°; hydrogen bond O8-H···O12 2.16 Å; hydrogen bond O9-H···O12 2.19 Å  1.83
3          C5-C6-C7-O8 -38°; C6-C7-O8-H18 -64°; C6-C7-O9-H19 -171°; C6-C7-C10-C11 -171°; C7-C10-C11-O12 127°                                                                    2.31
4          C5-C6-C7-O8 43°; C6-C7-O8-H18 68°; C6-C7-O9-H19 81°; C6-C7-C10-C11 -67°; C7-C10-C11-O12 -32°; hydrogen bond O9-H···O12 1.92 Å                                        2.79